Calculated reaction thermochemistry (isolated molecules, 298.15 K, machine-learned potential, ±3 kJ/mol)

{"reaction": "Cc1nn[nH]c1CO + chlorine, ClCl → Cc1nn[nH]c1C(O)Cl + hydrogen chloride, Cl", "type": "chlorination of a saturated carbon", "heat_of_reaction_kj_per_mol": -132.8}
{"reaction": "CC(=O)CC(C)(C)CO + hydroxylamine, NO → CC(CC(C)(C)CO)=NO + water, O", "type": "oxime formation", "heat_of_reaction_kj_per_mol": -46.3}
{"reaction": "CC(=O)CC(C)(C)CO → CC(=O)CC(C)(C)C=O + hydrogen, [H][H]", "type": "loss of hydrogen from the alcohol", "heat_of_reaction_kj_per_mol": 76.8}
{"reaction": "OC(F)C(O)CF + methane, C → CC(O)F + OCCF", "type": "exchange of groups with methane", "heat_of_reaction_kj_per_mol": 18.7}
{"reaction": "OC(F)C(O)CF + chlorine, ClCl → OC(F)C(O)(Cl)CF + hydrogen chloride, Cl", "type": "chlorination of a saturated carbon", "heat_of_reaction_kj_per_mol": -128.2}
{"reaction": "CC(F)c1ccccc1 + chlorine, ClCl → FC(CCl)c1ccccc1 + hydrogen chloride, Cl", "type": "chlorination of a saturated carbon", "heat_of_reaction_kj_per_mol": -111.2}
{"reaction": "CC(F)c1ccccc1 + chlorine, ClCl → CC(F)(Cl)c1ccccc1 + hydrogen chloride, Cl", "type": "chlorination of a saturated carbon", "heat_of_reaction_kj_per_mol": -131.1}